Reaction enthalpies from bond strengths (computed, isolated molecules, 298.15 K, bond dissociation enthalpies in kJ/mol, from a machine-learned potential, ±2 kJ/mol)

CC(=O)C1CCC(N)C1=O + ClCl → CC(=O)C1CCC(Cl)C1=O + NCl; broken C-N in CC(=O)C1CCC(N)C1=O 325, Cl-Cl in ClCl 242; formed C-Cl in CC(=O)C1CCC(Cl)C1=O 306, N-Cl in NCl 256; ΔH 567 - 562 = 5 kJ/mol